# Conformers, computed (gas phase, atoms numbered as in the SMILES, hydrogens last, ±0.1 kcal/mol)

## O=C(Nc1cccc(CCO)c1)c1ncccn1

| conformer | shape | ΔE (kcal/mol) |
| --- | --- | --- |
| 1 | O1-C2-N3-C4 0°; C2-N3-C4-C5 -177°; C7-C8-C9-C10 97°; C8-C9-C10-O11 -62°; C9-C10-O11-H27 58°; hydrogen bond N3-H···N18 2.10 Å | 0.00 |
| 2 | O1-C2-N3-C4 1°; C2-N3-C4-C5 -1°; C7-C8-C9-C10 -83°; C8-C9-C10-O11 -62°; C9-C10-O11-H27 60°; hydrogen bond N3-H···N14 2.10 Å | 0.15 |
| 3 | O1-C2-N3-C4 0°; C2-N3-C4-C5 -179°; C7-C8-C9-C10 98°; C8-C9-C10-O11 -178°; C9-C10-O11-H27 -65°; hydrogen bond N3-H···N14 2.10 Å | 1.23 |
| 4 | O1-C2-N3-C4 -1°; C2-N3-C4-C5 0°; C7-C8-C9-C10 82°; C8-C9-C10-O11 -179°; C9-C10-O11-H27 179°; hydrogen bond N3-H···N18 2.09 Å | 1.53 |

## SCNc1cccc(S)c1

| conformer | shape | ΔE (kcal/mol) |
| --- | --- | --- |
| 1 | H11-S1-C2-N3 -63°; S1-C2-N3-C4 68°; C2-N3-C4-C5 -159°; C7-C8-S9-H18 3° | 0.00 |
| 2 | H11-S1-C2-N3 -62°; S1-C2-N3-C4 69°; C2-N3-C4-C5 23°; C7-C8-S9-H18 1° | 0.10 |
| 3 | H11-S1-C2-N3 -61°; S1-C2-N3-C4 68°; C2-N3-C4-C5 -160°; C7-C8-S9-H18 -174° | 0.15 |
| 4 | H11-S1-C2-N3 -63°; S1-C2-N3-C4 68°; C2-N3-C4-C5 24°; C7-C8-S9-H18 174° | 0.22 |
| 5 | H11-S1-C2-N3 78°; S1-C2-N3-C4 64°; C2-N3-C4-C5 17°; C7-C8-S9-H18 1° | 1.18 |

## C1CN[C@@H]2CCC[C@@H]2C1

| conformer | shape | ΔE (kcal/mol) |
| --- | --- | --- |
| 1 | C5 on C4 equatorial; C7 on C8 axial | 0.00 |
| 2 | C5 on C4 equatorial; C7 on C8 axial | 1.46 |
| 3 | C5 on C4 axial; C7 on C8 equatorial | 2.01 |
| 4 | differs in other angles | 3.89 |

## C1CN[C@@H]2CCC[C@H]2C1

| conformer | shape | ΔE (kcal/mol) |
| --- | --- | --- |
| 1 | C5 on C4 equatorial; C7 on C8 equatorial | 0.00 |
| 2 | C5 on C4 equatorial; C7 on C8 equatorial | 0.83 |
| 3 | differs in other angles | 6.47 |